Reaction energies (calculated, isolated molecules, 298.15 K, ±0.8 kcal/mol)

reaction: type, heat of reaction (kcal/mol)
- CC(=O)Nc1cccc(C=CCO)c1 + O (water) → CC(=O)Nc1cccc(C(O)CCO)c1: addition of water to the C=C bond, -9.7
- CC(=O)Nc1cccc(C=CCO)c1 + [H][H] (hydrogen) → CC(=O)Nc1cccc(CCCO)c1: hydrogenation of the C=C bond, -29.0